Reaction enthalpies from bond strengths (computed, isolated molecules, 298.15 K, bond dissociation enthalpies in kJ/mol, machine-learned potential, ±2 kJ/mol)

CC(=O)CC(C)NC(C)=O + S -> CC(=O)NC(C)CS + CC=O
Broken: C-C in CC(=O)CC(C)NC(C)=O 357.4, S-H in S 380.5
Formed: C-S in CC(=O)NC(C)CS 318.4, C-H in CC=O 372.9
ΔH = 737.9 - 691.3 = 46.6 kJ/mol